## Conformers (computed, gas phase, atoms numbered as in the SMILES, hydrogens last, ±0.4 kJ/mol)

### C=CC[C@H]1N[C@@H]1[S@@](C)=O

| conformer | shape | ΔE (kJ/mol) |
| --- | --- | --- |
| 1 | C1-C2-C3-C4 117°; C2-C3-C4-N5 -154°; N5-C6-S7-C8 -145° | 0.0 |
| 2 | C1-C2-C3-C4 -123°; C2-C3-C4-N5 -41°; N5-C6-S7-C8 -147° | 0.5 |
| 3 | C1-C2-C3-C4 119°; C2-C3-C4-N5 81°; N5-C6-S7-C8 -144° | 0.7 |
| 4 | C1-C2-C3-C4 -116°; C2-C3-C4-N5 84°; N5-C6-S7-C8 -146° | 3.2 |
| 5 | C1-C2-C3-C4 -6°; C2-C3-C4-N5 85°; N5-C6-S7-C8 -145° | 3.3 |

### C[C@H]1CC[C@H]2[C@H](C1)C[C@H](C(C)(C)C)[C@H]2C(=O)O

| conformer | shape | ΔE (kJ/mol) |
| --- | --- | --- |
| 1 | C8-C9-C10-C11 175°; C9-C14-C15-O16 34°; C14-C15-O17-H43 -177°; C1 on C2 equatorial; C14 on C5 equatorial; C8 on C6 equatorial | 0.0 |
| 2 | C8-C9-C10-C11 -63°; C9-C14-C15-O16 30°; C14-C15-O17-H43 2°; C1 on C2 equatorial; C14 on C5 equatorial; C8 on C6 equatorial | 19.8 |
| 3 | C8-C9-C10-C11 176°; C9-C14-C15-O16 -132°; C14-C15-O17-H43 -2°; C1 on C2 equatorial; C14 on C5 equatorial; C8 on C6 equatorial | 26.3 |

### C[C@H]1CC[C@H]2[C@@H](C1)C[C@@H](C(C)(C)C)[C@H]2C(=O)O

| conformer | shape | ΔE (kJ/mol) |
| --- | --- | --- |
| 1 | C8-C9-C10-C11 -61°; C9-C14-C15-O16 63°; C14-C15-O17-H43 -179° | 0.0 |
| 2 | C8-C9-C10-C11 -174°; C9-C14-C15-O16 76°; C14-C15-O17-H43 -179°; C1 on C2 equatorial; C14 on C5 equatorial; C8 on C6 axial | 3.1 |
| 3 | C8-C9-C10-C11 58°; C9-C14-C15-O16 -118°; C14-C15-O17-H43 -180° | 4.7 |
| 4 | C8-C9-C10-C11 61°; C9-C14-C15-O16 -102°; C14-C15-O17-H43 179°; C1 on C2 equatorial; C14 on C5 equatorial; C8 on C6 axial | 12.1 |

### COC(=O)c1cnc2c(/N=C/[C@H]3CCC[C@@H]3OC)cccc2c1

| conformer | shape | ΔE (kJ/mol) |
| --- | --- | --- |
| 1 | C1-O2-C3-O4 0°; O2-C3-C5-C6 -2°; C8-C9-N10-C11 -55°; N10-C11-C12-C13 130°; C15-C16-O17-C18 172° | 0.0 |
| 2 | C1-O2-C3-O4 0°; O2-C3-C5-C6 1°; C8-C9-N10-C11 54°; N10-C11-C12-C13 120°; C15-C16-O17-C18 173° | 0.8 |
| 3 | C1-O2-C3-O4 0°; O2-C3-C5-C6 -2°; C8-C9-N10-C11 -60°; N10-C11-C12-C13 -120°; C15-C16-O17-C18 76° | 1.3 |
| 4 | C1-O2-C3-O4 0°; O2-C3-C5-C6 -178°; C8-C9-N10-C11 -59°; N10-C11-C12-C13 -122°; C15-C16-O17-C18 75° | 1.7 |
| 5 | C1-O2-C3-O4 0°; O2-C3-C5-C6 179°; C8-C9-N10-C11 -57°; N10-C11-C12-C13 -120°; C15-C16-O17-C18 166° | 2.0 |

### COC(=O)c1cnc2c(/N=C\[C@H]3CCC[C@H]3OC)cccc2c1

| conformer | shape | ΔE (kJ/mol) |
| --- | --- | --- |
| 1 | C1-O2-C3-O4 0°; O2-C3-C5-C6 179°; C8-C9-N10-C11 70°; N10-C11-C12-C13 118°; C15-C16-O17-C18 -82° | 0.0 |
| 2 | C1-O2-C3-O4 0°; O2-C3-C5-C6 -179°; C8-C9-N10-C11 -69°; N10-C11-C12-C13 119°; C15-C16-O17-C18 -167° | 3.0 |
| 3 | C1-O2-C3-O4 0°; O2-C3-C5-C6 1°; C8-C9-N10-C11 -70°; N10-C11-C12-C13 -168°; C15-C16-O17-C18 -78° | 4.7 |
| 4 | C1-O2-C3-O4 0°; O2-C3-C5-C6 180°; C8-C9-N10-C11 -71°; N10-C11-C12-C13 123°; C15-C16-O17-C18 -157° | 4.8 |
| 5 | C1-O2-C3-O4 0°; O2-C3-C5-C6 1°; C8-C9-N10-C11 76°; N10-C11-C12-C13 84°; C15-C16-O17-C18 -175° | 5.7 |

### COC(=O)c1cnc2c(/N=C\[C@H]3CCC[C@@H]3OC)cccc2c1

| conformer | shape | ΔE (kJ/mol) |
| --- | --- | --- |
| 1 | C1-O2-C3-O4 0°; O2-C3-C5-C6 0°; C8-C9-N10-C11 -68°; N10-C11-C12-C13 128°; C15-C16-O17-C18 170° | 0.0 |
| 2 | C1-O2-C3-O4 -1°; O2-C3-C5-C6 -179°; C8-C9-N10-C11 -67°; N10-C11-C12-C13 124°; C15-C16-O17-C18 172° | 0.1 |
| 3 | C1-O2-C3-O4 0°; O2-C3-C5-C6 2°; C8-C9-N10-C11 88°; N10-C11-C12-C13 140°; C15-C16-O17-C18 167° | 0.9 |
| 4 | C1-O2-C3-O4 0°; O2-C3-C5-C6 0°; C8-C9-N10-C11 -66°; N10-C11-C12-C13 120°; C15-C16-O17-C18 171° | 1.8 |
| 5 | C1-O2-C3-O4 0°; O2-C3-C5-C6 180°; C8-C9-N10-C11 97°; N10-C11-C12-C13 163°; C15-C16-O17-C18 80° | 4.0 |